Isomers (computed, isolated molecules, 298.15 K)

**C13H23N3O4 (±1.3 kJ/mol)**

isomer,enthalpy above the lowest of these (kJ/mol)
CN[C@@]12NCCC[C@H]1CC[C@@]2(C(=O)OC)[C@H](O)C(N)=O,23
CN[C@@]12NCCC[C@H]1CC[C@]2(C(=O)OC)[C@@H](O)C(N)=O,19
CN[C@@]12NCCC[C@@H]1CC[C@]2(C(=O)OC)[C@@H](O)C(N)=O,6
CN[C@@]12NCCC[C@@H]1CC[C@]2(C(=O)OC)[C@H](O)C(N)=O,0

**C7H13NO (±1.7 kJ/mol)**

isomer,enthalpy above the lowest of these (kJ/mol)
CN(C)CC#CCCO,197
C#C[C@@](N)(O)CC(C)C,132
C=C(C)CO/C=C/CN,128
C/N=C(\CC1CC1)OC,118
C=CCN/C=C\CCO,116
C=C[C@@H]1C[C@@H](OC)CN1,107
C1CC[C@@H]2OC[C@@H]2NC1,95
COC(=N)CC1CCC1,78
N[C@@H]1C[C@H](C2CC2)CO1,74
C=C[C@@H](OC=N)C(C)C,59
CC/C=N/CCC(C)=O,13
N#CCCCCCCO,0

**C9H17P (±1.9 kJ/mol)**

isomer,enthalpy above the lowest of these (kJ/mol)
CC/C=C(\C1CC1)P(C)C,76
CP(C)C=C=CC(C)(C)C,65
CC(C)C1=C[C@@H](P(C)C)C1,62
C=C(C)[C@@H]1CC[C@H]1P(C)C,55
CP(C)[C@@]12CCCC[C@@H]1C2,0
CP(C)[C@H]1[C@@H]2CCCC[C@@H]21,0

**C5H8BrN (±0.7 kJ/mol)**

isomer,enthalpy above the lowest of these (kJ/mol)
N[C@@H]1C[C@H]1/C=C/Br,6
N[C@@H]1C[C@@H]1/C=C/Br,4
N[C@@H]1C[C@@H]1/C=C\Br,0
N[C@@H]1C[C@H]1/C=C\Br,0

**C7H11NO2 (±1.9 kJ/mol)**

isomer,enthalpy above the lowest of these (kJ/mol)
C=C/C=C(\CN)C(=O)CO,47
COC[C@@H](C#N)CC(C)=O,0

**C9H14 (±0.8 kJ/mol)**

isomer,enthalpy above the lowest of these (kJ/mol)
C1CC[C@@]23CC[C@@H]2[C@@H]3C1,100
C1CC[C@@]23CC[C@@H]2[C@H]3C1,0

**C7H10O3 (±0.8 kJ/mol)**

isomer,enthalpy above the lowest of these (kJ/mol)
C=CCO/C=C\OC(C)=O,0
C=CCO/C=C/OC(C)=O,0

**C10H18O2 (±0.9 kJ/mol)**

isomer,enthalpy above the lowest of these (kJ/mol)
CC(C)[C@@H]1C[C@@H](CO)CCC1=O,4
CC(C)[C@@H]1C[C@H](CO)CCC1=O,0